Conformers, computed (isolated molecules, atoms numbered as in the SMILES, hydrogens last, from a machine-learned potential, ±0.4 kJ/mol):

**COCCO[P@@](=O)(O)OC**

conformer: shape | relative energy (kJ/mol)
- 1: C1-O2-C3-C4 178°; O2-C3-C4-O5 66°; C3-C4-O5-P6 -97°; C4-O5-P6-O7 -39°; O5-P6-O8-H18 -48°; hydrogen bond O8-H···O2 1.83 Å | 0.00
- 2: C1-O2-C3-C4 171°; O2-C3-C4-O5 -69°; C3-C4-O5-P6 106°; C4-O5-P6-O7 -176°; O5-P6-O8-H18 -16°; hydrogen bond O8-H···O2 1.74 Å | 0.24
- 3: C1-O2-C3-C4 176°; O2-C3-C4-O5 -73°; C3-C4-O5-P6 95°; C4-O5-P6-O7 167°; O5-P6-O8-H18 31°; hydrogen bond O8-H···O2 1.76 Å | 1.75
- 4: C1-O2-C3-C4 178°; O2-C3-C4-O5 68°; C3-C4-O5-P6 -94°; C4-O5-P6-O7 -38°; O5-P6-O8-H18 -56°; hydrogen bond O8-H···O2 1.88 Å | 1.82
- 5: C1-O2-C3-C4 -62°; O2-C3-C4-O5 -41°; C3-C4-O5-P6 -53°; C4-O5-P6-O7 -30°; O5-P6-O8-H18 -47°; hydrogen bond O8-H···O2 1.89 Å | 8.09

**C#C[C@@H]1CC[C@@](N)(F)[C@@H]2[C@@H]1[C@@H](S)C[C@H](C(F)(F)F)CN2C**

- 1: C5-C6-N7-H28 -175°; C10-C11-S12-H33 75°; C13-C14-C15-F16 -70°; C2 on C3 axial; N7 on C6 equatorial; F8 on C6 axial; N20 on C9 equatorial; C11 on C10 equatorial | 0.00
- 2: C5-C6-N7-H28 -173°; C10-C11-S12-H33 -65°; C13-C14-C15-F16 178°; C2 on C3 axial; N7 on C6 equatorial; F8 on C6 axial; N20 on C9 equatorial; C11 on C10 equatorial | 14.26
- 3: C5-C6-N7-H28 60°; C10-C11-S12-H33 75°; C13-C14-C15-F16 54° | 19.02
- 4: C5-C6-N7-H28 178°; C10-C11-S12-H33 75°; C13-C14-C15-F16 56° | 40.66